## Calculated reaction thermochemistry (isolated molecules, 298.15 K, machine-learned potential, ±1.9 kJ/mol)

reaction                                                         heat of reaction (kJ/mol)
NCCCCO + methane (C) -> CCCN + ethanol (CCO)                     23.8
NCCCCO -> NCCCC=O + hydrogen ([H][H])                            77.9
NCCCCO + chlorine (ClCl) -> NCC(Cl)CCO + hydrogen chloride (Cl)  -122.6
NCCCCO -> C=CCCN + water (O)                                     45.0